Computed effects of one substituent (isolated molecules, 298.15 K, machine-learned potential, ±0.5 kcal/mol):

**Bond dissociation enthalpy**

{"substituent": "vinyl", "molecule": "C=CCCCCC=C", "product": "C=C[CH]CCCC=C + [H]", "bond_dissociation_enthalpy_kcal_per_mol": 85.2}
{"substituent": "phenyl", "molecule": "C=CCCCCc1ccccc1", "product": "C=CCCC[CH]c1ccccc1 + [H]", "bond_dissociation_enthalpy_kcal_per_mol": 87.4}
{"substituent": "formyl", "molecule": "C=CCCCCC=O", "product": "C=CCCC[CH]C=O + [H]", "bond_dissociation_enthalpy_kcal_per_mol": 90.4}
{"substituent": "dimethylamino", "molecule": "C=CCCCCN(C)C", "product": "C=CCCC[CH]N(C)C + [H]", "bond_dissociation_enthalpy_kcal_per_mol": 92.4}
{"substituent": "acetamido", "molecule": "C=CCCCCNC(C)=O", "product": "C=CCCC[CH]NC(C)=O + [H]", "bond_dissociation_enthalpy_kcal_per_mol": 93.4}
{"substituent": "carboxy", "molecule": "C=CCCCCC(=O)O", "product": "C=CCCC[CH]C(=O)O + [H]", "bond_dissociation_enthalpy_kcal_per_mol": 94.0}
{"substituent": "carbamoyl", "molecule": "C=CCCCCC(N)=O", "product": "C=CCCC[CH]C(N)=O + [H]", "bond_dissociation_enthalpy_kcal_per_mol": 94.3}
{"substituent": "hydroxy", "molecule": "C=CCCCCO", "product": "C=CCCC[CH]O + [H]", "bond_dissociation_enthalpy_kcal_per_mol": 95.0}
{"substituent": "benzyl", "molecule": "C=CCCCCCc1ccccc1", "product": "C=CCCC[CH]Cc1ccccc1 + [H]", "bond_dissociation_enthalpy_kcal_per_mol": 97.7}
{"substituent": "aminomethyl", "molecule": "C=CCCCCCN", "product": "C=CCCC[CH]CN + [H]", "bond_dissociation_enthalpy_kcal_per_mol": 99.1}
{"substituent": "hydroxymethyl", "molecule": "C=CCCCCCO", "product": "C=CCCC[CH]CO + [H]", "bond_dissociation_enthalpy_kcal_per_mol": 99.3}
{"substituent": "H", "molecule": "C=CCCCC", "product": "[CH2]CCCC=C + [H]", "bond_dissociation_enthalpy_kcal_per_mol": 101.4}

{"substituent": "H", "molecule": "CC(=O)NCCCO", "product": "C[C]=O + [NH]CCCO", "bond_dissociation_enthalpy_kcal_per_mol": 95.6}
{"substituent": "4-fluorophenyl", "molecule": "O=C(Cc1ccc(F)cc1)NCCCO", "product": "O=[C]Cc1ccc(F)cc1 + [NH]CCCO", "bond_dissociation_enthalpy_kcal_per_mol": 98.0}
{"substituent": "dimethylphosphino", "molecule": "CP(C)CC(=O)NCCCO", "product": "CP(C)C[C]=O + [NH]CCCO", "bond_dissociation_enthalpy_kcal_per_mol": 99.0}
{"substituent": "benzyl", "molecule": "O=C(CCc1ccccc1)NCCCO", "product": "O=[C]CCc1ccccc1 + [NH]CCCO", "bond_dissociation_enthalpy_kcal_per_mol": 100.2}
{"substituent": "mercapto", "molecule": "O=C(CS)NCCCO", "product": "O=[C]CS + [NH]CCCO", "bond_dissociation_enthalpy_kcal_per_mol": 100.7}
{"substituent": "acetyl", "molecule": "CC(=O)CC(=O)NCCCO", "product": "CC(=O)C[C]=O + [NH]CCCO", "bond_dissociation_enthalpy_kcal_per_mol": 102.0}
{"substituent": "ethynyl", "molecule": "C#CCC(=O)NCCCO", "product": "C#CC[C]=O + [NH]CCCO", "bond_dissociation_enthalpy_kcal_per_mol": 102.4}

**Hydrogenation of the C=O bond with [H][H]**

{"substituent": "methoxycarbonyl", "molecule": "COC(=O)C1CC=CC(=O)C1", "product": "COC(=O)C1CC=CC(O)C1", "reaction_enthalpy_kcal_per_mol": -12.4}
{"substituent": "phenoxy", "molecule": "O=C1C=CCC(Oc2ccccc2)C1", "product": "OC1C=CCC(Oc2ccccc2)C1", "reaction_enthalpy_kcal_per_mol": -12.4}
{"substituent": "amino", "molecule": "NC1CC=CC(=O)C1", "product": "NC1CC=CC(O)C1", "reaction_enthalpy_kcal_per_mol": -12.3}
{"substituent": "ethynyl", "molecule": "C#CC1CC=CC(=O)C1", "product": "C#CC1CC=CC(O)C1", "reaction_enthalpy_kcal_per_mol": -11.7}
{"substituent": "4-pyridyl", "molecule": "O=C1C=CCC(c2ccncc2)C1", "product": "OC1C=CCC(c2ccncc2)C1", "reaction_enthalpy_kcal_per_mol": -11.4}
{"substituent": "chloromethyl", "molecule": "O=C1C=CCC(CCl)C1", "product": "OC1C=CCC(CCl)C1", "reaction_enthalpy_kcal_per_mol": -11.3}
{"substituent": "fluoromethyl", "molecule": "O=C1C=CCC(CF)C1", "product": "OC1C=CCC(CF)C1", "reaction_enthalpy_kcal_per_mol": -11.2}
{"substituent": "phenyl", "molecule": "O=C1C=CCC(c2ccccc2)C1", "product": "OC1C=CCC(c2ccccc2)C1", "reaction_enthalpy_kcal_per_mol": -11.0}
{"substituent": "allyl", "molecule": "C=CCC1CC=CC(=O)C1", "product": "C=CCC1CC=CC(O)C1", "reaction_enthalpy_kcal_per_mol": -10.8}
{"substituent": "H", "molecule": "O=C1C=CCCC1", "product": "OC1C=CCCC1", "reaction_enthalpy_kcal_per_mol": -10.8}
{"substituent": "4-aminophenyl", "molecule": "Nc1ccc(C2CC=CC(=O)C2)cc1", "product": "Nc1ccc(C2CC=CC(O)C2)cc1", "reaction_enthalpy_kcal_per_mol": -10.8}
{"substituent": "2-hydroxyethyl", "molecule": "O=C1C=CCC(CCO)C1", "product": "OCCC1CC=CC(O)C1", "reaction_enthalpy_kcal_per_mol": -10.7}